Computed bond strengths (isolated molecules, 298.15 K, machine-learned potential, ±2 kJ/mol)

**CSCC=Cc1cccc(CN)c1**

{"bond": "C-C", "radicals_formed": "[CH]=CCSC + NCc1c[c]ccc1", "bond_dissociation_enthalpy_kj_per_mol": 490.1}
{"bond": "C-H", "radicals_formed": "CSCC=Cc1cc[c]c(CN)c1 + hydrogen atom ([H])", "bond_dissociation_enthalpy_kj_per_mol": 472.3}
{"bond": "C-H", "radicals_formed": "CSCC=Cc1c[c]cc(CN)c1 + hydrogen atom ([H])", "bond_dissociation_enthalpy_kj_per_mol": 470.5}
{"bond": "C-H", "radicals_formed": "CSCC=Cc1[c]ccc(CN)c1 + hydrogen atom ([H])", "bond_dissociation_enthalpy_kj_per_mol": 469.8}
{"bond": "C-H", "radicals_formed": "CSCC=Cc1[c]c(CN)ccc1 + hydrogen atom ([H])", "bond_dissociation_enthalpy_kj_per_mol": 468.6}
{"bond": "C-H", "radicals_formed": "CSC[C]=Cc1cccc(CN)c1 + hydrogen atom ([H])", "bond_dissociation_enthalpy_kj_per_mol": 457.4}
{"bond": "C-H", "radicals_formed": "CSCC=[C]c1cccc(CN)c1 + hydrogen atom ([H])", "bond_dissociation_enthalpy_kj_per_mol": 436.1}
{"bond": "N-H", "radicals_formed": "CSCC=Cc1cccc(C[NH])c1 + hydrogen atom ([H])", "bond_dissociation_enthalpy_kj_per_mol": 418.2}
{"bond": "C-C", "radicals_formed": "[CH2]SC + [CH]=Cc1cccc(CN)c1", "bond_dissociation_enthalpy_kj_per_mol": 399.9}
{"bond": "C-C", "radicals_formed": "CSCC=Cc1c[c]ccc1 + [CH2]N", "bond_dissociation_enthalpy_kj_per_mol": 398.2}
{"bond": "C-H", "radicals_formed": "[CH2]SCC=Cc1cccc(CN)c1 + hydrogen atom ([H])", "bond_dissociation_enthalpy_kj_per_mol": 393.3}
{"bond": "C-H", "radicals_formed": "CSCC=Cc1cccc([CH]N)c1 + hydrogen atom ([H])", "bond_dissociation_enthalpy_kj_per_mol": 335.2}
{"bond": "C-H", "radicals_formed": "CS[CH]C=Cc1cccc(CN)c1 + hydrogen atom ([H])", "bond_dissociation_enthalpy_kj_per_mol": 331.0}
{"bond": "C-S", "radicals_formed": "methyl radical ([CH3]) + NCc1cccc(C=CC[S])c1", "bond_dissociation_enthalpy_kj_per_mol": 313.6}
{"bond": "C-N", "radicals_formed": "[CH2]c1cccc(C=CCSC)c1 + amino radical ([NH2])", "bond_dissociation_enthalpy_kj_per_mol": 305.9}
{"bond": "C-S", "radicals_formed": "C[S] + [CH2]C=Cc1cccc(CN)c1", "bond_dissociation_enthalpy_kj_per_mol": 230.7}

**C=CC1CCNC2SCCCNCC12**

{"bond": "C-H", "radicals_formed": "[CH]=CC1CCNC2SCCCNCC12 + hydrogen atom ([H])", "bond_dissociation_enthalpy_kj_per_mol": 464.1}
{"bond": "C-H", "radicals_formed": "C=[C]C1CCNC2SCCCNCC12 + hydrogen atom ([H])", "bond_dissociation_enthalpy_kj_per_mol": 451.1}
{"bond": "C-H", "radicals_formed": "C=CC1[CH]CNC2SCCCNCC12 + hydrogen atom ([H])", "bond_dissociation_enthalpy_kj_per_mol": 420.2}
{"bond": "C-C", "radicals_formed": "vinyl radical ([CH]=C) + [CH]1CCNC2SCCCNCC12", "bond_dissociation_enthalpy_kj_per_mol": 418.2}
{"bond": "C-H", "radicals_formed": "C=CC1CCNC2SC[CH]CNCC12 + hydrogen atom ([H])", "bond_dissociation_enthalpy_kj_per_mol": 411.3}
{"bond": "C-H", "radicals_formed": "C=CC1CCNC2SCCCNC[C]12 + hydrogen atom ([H])", "bond_dissociation_enthalpy_kj_per_mol": 403.7}
{"bond": "N-H", "radicals_formed": "C=CC1CC[N]C2SCCCNCC12 + hydrogen atom ([H])", "bond_dissociation_enthalpy_kj_per_mol": 401.9}
{"bond": "C-H", "radicals_formed": "C=CC1CCNC2S[CH]CCNCC12 + hydrogen atom ([H])", "bond_dissociation_enthalpy_kj_per_mol": 392.3}
{"bond": "C-H", "radicals_formed": "C=CC1CCNC2SCC[CH]NCC12 + hydrogen atom ([H])", "bond_dissociation_enthalpy_kj_per_mol": 386.5}
{"bond": "C-H", "radicals_formed": "C=CC1C[CH]NC2SCCCNCC12 + hydrogen atom ([H])", "bond_dissociation_enthalpy_kj_per_mol": 385.8}
{"bond": "C-H", "radicals_formed": "C=CC1CCNC2SCCCN[CH]C12 + hydrogen atom ([H])", "bond_dissociation_enthalpy_kj_per_mol": 385.5}
{"bond": "N-H", "radicals_formed": "C=CC1CCNC2SCCC[N]CC12 + hydrogen atom ([H])", "bond_dissociation_enthalpy_kj_per_mol": 381.3}
{"bond": "C-H", "radicals_formed": "C=CC1CCN[C]2SCCCNCC21 + hydrogen atom ([H])", "bond_dissociation_enthalpy_kj_per_mol": 363.2}
{"bond": "C-H", "radicals_formed": "C=C[C]1CCNC2SCCCNCC12 + hydrogen atom ([H])", "bond_dissociation_enthalpy_kj_per_mol": 357.0}

**CC(=O)c1cccc(-c2ccccc2)c1**

{"bond": "C-C", "radicals_formed": "CC(=O)c1c[c]ccc1 + phenyl radical ([c]1ccccc1)", "bond_dissociation_enthalpy_kj_per_mol": 493.9}
{"bond": "C-H", "radicals_formed": "CC(=O)c1cccc(-c2cc[c]cc2)c1 + hydrogen atom ([H])", "bond_dissociation_enthalpy_kj_per_mol": 472.8}
{"bond": "C-H", "radicals_formed": "CC(=O)c1cccc(-c2c[c]ccc2)c1 + hydrogen atom ([H])", "bond_dissociation_enthalpy_kj_per_mol": 471.5}
{"bond": "C-H", "radicals_formed": "CC(=O)c1c[c]cc(-c2ccccc2)c1 + hydrogen atom ([H])", "bond_dissociation_enthalpy_kj_per_mol": 471.4}
{"bond": "C-H", "radicals_formed": "CC(=O)c1cc[c]c(-c2ccccc2)c1 + hydrogen atom ([H])", "bond_dissociation_enthalpy_kj_per_mol": 471.1}
{"bond": "C-H", "radicals_formed": "CC(=O)c1cccc(-c2[c]cccc2)c1 + hydrogen atom ([H])", "bond_dissociation_enthalpy_kj_per_mol": 470.3}
{"bond": "C-H", "radicals_formed": "CC(=O)c1[c]ccc(-c2ccccc2)c1 + hydrogen atom ([H])", "bond_dissociation_enthalpy_kj_per_mol": 469.2}
{"bond": "C-H", "radicals_formed": "CC(=O)c1[c]c(-c2ccccc2)ccc1 + hydrogen atom ([H])", "bond_dissociation_enthalpy_kj_per_mol": 467.1}
{"bond": "C-C", "radicals_formed": "acetyl radical (C[C]=O) + [c]1cccc(-c2ccccc2)c1", "bond_dissociation_enthalpy_kj_per_mol": 409.2}
{"bond": "C-H", "radicals_formed": "[CH2]C(=O)c1cccc(-c2ccccc2)c1 + hydrogen atom ([H])", "bond_dissociation_enthalpy_kj_per_mol": 404.2}
{"bond": "C-C", "radicals_formed": "methyl radical ([CH3]) + O=[C]c1cccc(-c2ccccc2)c1", "bond_dissociation_enthalpy_kj_per_mol": 355.5}